Geometry (calculated, gas phase, Å, at the energy minimum)

**COC(=O)C/N=C(/C[C@@H]1CO1)OC, C8H13NO4**

Rotational constants (GHz): 1.410, 0.405, 0.360

26
COC(=O)C/N=C(/C[C@@H]1CO1)OC
C 0.79 -0.51 -0.47
H 0.46 -3.28 -0.87
H 2.48 -1.80 -0.30
C 1.51 -1.65 0.19
H -1.86 3.85 0.49
C -0.97 0.51 -1.55
O -2.17 2.44 -1.00
H -3.34 2.90 0.65
C -0.14 -3.33 1.23
H -0.21 -2.69 2.10
O 1.14 -3.94 1.03
H -0.99 -3.97 1.04
C 2.44 0.98 0.43
H -0.31 1.09 -2.20
C -2.68 3.39 -0.06
H -3.21 4.13 -0.64
O -1.25 1.33 0.72
N -0.34 -0.67 -1.01
H 1.71 -1.42 1.23
O 1.42 0.70 -0.52
H 3.27 0.28 0.35
H 2.04 0.95 1.45
H -1.84 0.21 -2.15
C -1.46 1.44 -0.46
H 2.78 1.98 0.20
C 0.71 -2.93 0.12

**C=CCC(=O)O/N=C/C(C)=O, C7H9NO3**

Rotational constants (GHz): 4.164, 0.377, 0.354

20
C=CCC(=O)O/N=C/C(C)=O
C -1.05 -2.05 -2.87
C 0.86 2.04 2.69
O -1.34 -2.00 -4.04
C -0.92 -3.33 -2.10
C 0.05 0.49 0.91
H -1.60 -3.32 -1.25
H 0.77 2.46 0.58
H 2.39 2.84 3.90
O -0.30 0.48 -0.42
H -1.14 -4.16 -2.76
N -0.50 -0.82 -0.91
C 0.21 1.93 1.35
H 0.40 1.49 3.50
H 2.43 3.31 2.11
C 1.95 2.77 2.91
O 0.17 -0.48 1.59
C -0.80 -0.76 -2.15
H -0.79 2.36 1.36
H -0.89 0.16 -2.71
H 0.09 -3.42 -1.69

**COc1ccc(COCOCC=O)cc1, C11H14O4**

Rotational constants (GHz): 0.945, 0.442, 0.351

29
COc1ccc(COCOCC=O)cc1
H -2.43 0.45 1.38
C -2.30 0.26 -1.34
C -1.47 0.75 0.99
H 3.62 2.23 2.78
H 2.00 1.75 -0.37
C 0.79 1.49 1.40
C 3.03 2.05 1.89
H -0.65 1.16 2.94
H 0.51 -1.50 1.09
H 0.57 -3.26 -1.33
H 3.08 2.93 1.24
C 1.03 1.48 0.03
O -1.11 -2.29 -0.58
H 0.44 -1.54 -1.74
C 0.25 -2.28 -0.96
C 0.02 1.10 -0.85
H -1.79 -2.76 -2.47
H 0.22 1.08 -1.91
H 3.42 1.18 1.36
H -2.58 1.08 -2.01
O -1.87 -0.79 -2.21
C -1.23 0.71 -0.38
C 1.08 -1.90 0.24
H -2.98 -2.22 -1.23
O 2.28 -2.00 0.26
C -0.48 1.14 1.88
O 1.71 1.82 2.34
C -1.98 -2.06 -1.65
H -3.19 -0.05 -0.79

**Cc1cnccc1[N+](=O)[O-], C6H6N2O2**

Rotational constants (GHz): 2.331, 1.256, 0.841

16
Cc1cnccc1[N+](=O)[O-]
C 0.66 -0.31 -0.10
O 2.47 -1.62 0.44
H -1.95 -1.68 0.43
H -1.11 -1.27 1.90
H -2.44 -0.25 1.34
C 1.46 0.57 -0.82
O 0.51 -2.55 0.42
N -0.34 2.13 -0.92
C -1.07 1.27 -0.21
H 2.48 0.30 -1.05
H 1.49 2.48 -1.79
C -1.59 -0.85 1.02
H -2.08 1.59 0.03
C 0.91 1.77 -1.22
N 1.26 -1.59 0.29
C -0.65 0.01 0.23

**C=C(S)[C@@H]1CCC[C@@H]1NO, C7H13NOS**

Rotational constants (GHz): 1.531, 0.967, 0.810

23
C=C(S)[C@@H]1CCC[C@@H]1NO
S 1.84 1.75 -0.88
C -1.11 -1.71 -0.01
H 1.01 3.57 1.11
C 1.05 -0.98 0.80
N -0.74 0.08 -1.61
H -0.40 0.32 1.73
C -1.06 -0.20 -0.21
H -0.36 1.90 -1.99
H 1.41 0.67 -1.55
H 2.01 -0.73 0.35
C 0.36 -2.13 0.04
H -0.07 2.51 2.18
O -1.18 1.41 -1.92
C 0.08 0.23 0.75
H 1.24 -1.25 1.83
H 0.51 -3.09 0.52
H -2.00 0.30 0.05
H -1.35 -0.49 -2.19
C 0.72 1.56 0.49
H -1.59 -1.92 0.95
C 0.55 2.61 1.30
H -1.68 -2.22 -0.78
H 0.75 -2.20 -0.97

**C=C(S)[C@@H]1CCC[C@H]1NO, C7H13NOS**

Rotational constants (GHz): 1.502, 0.911, 0.687

23
C=C(S)[C@@H]1CCC[C@H]1NO
C 0.86 1.99 -0.75
C 1.50 0.66 -1.20
S -2.84 -0.53 -0.56
C -0.36 0.26 0.34
C -1.64 -1.29 1.79
H -1.22 1.54 -1.17
C -1.57 -0.56 0.67
H -3.56 -1.53 -0.05
H 1.60 0.60 -2.28
H 1.41 2.40 0.10
N 1.26 -1.62 -0.20
O 1.96 -1.27 1.01
H -2.49 -1.92 2.02
H 2.86 -1.55 0.82
H 0.56 -2.28 0.13
H 0.86 2.75 -1.54
H -0.82 -1.27 2.49
C -0.56 1.62 -0.30
H -0.06 -0.82 -1.50
H -1.00 2.35 0.37
H 0.22 0.38 1.26
H 2.49 0.53 -0.76
C 0.56 -0.45 -0.69